## Calculated enthalpies of isomers of C7H10ClF (isolated molecules, 298.15 K, machine-learned potential, ±0.8 kJ/mol)

| isomer | relative enthalpy (kJ/mol) |
| --- | --- |
| FC[C@H]1CCC=C[C@H]1Cl | 1 |
| FC[C@H]1CCC=C[C@@H]1Cl | 0 |